Conformers (calculated, gas phase, atoms numbered as in the SMILES, hydrogens last, ±0.004 eV)

O/N=C(/N=N/[C@H]1CCCN1)[C@H]1CCCN1

| conformer | shape | ΔE (eV) |
| --- | --- | --- |
| 1 | H16-O1-N2-C3 -179°; N2-C3-N4-N5 50°; N4-N5-C6-C7 119°; N2-C3-C11-C12 84° | 0.000 |
| 2 | H16-O1-N2-C3 -180°; N2-C3-N4-N5 50°; N4-N5-C6-C7 119°; N2-C3-C11-C12 83° | 0.000 |
| 3 | H16-O1-N2-C3 178°; N2-C3-N4-N5 126°; N4-N5-C6-C7 133°; N2-C3-C11-C12 68°; hydrogen bond N15-H···N5 2.17 Å | 0.019 |
| 4 | H16-O1-N2-C3 176°; N2-C3-N4-N5 -50°; N4-N5-C6-C7 131°; N2-C3-C11-C12 108° | 0.049 |
| 5 | H16-O1-N2-C3 176°; N2-C3-N4-N5 -55°; N4-N5-C6-C7 124°; N2-C3-C11-C12 106° | 0.114 |

O/N=C(/N=N/[C@H]1CCCN1)[C@@H]1CCCN1

| conformer | shape | ΔE (eV) |
| --- | --- | --- |
| 1 | H16-O1-N2-C3 -179°; N2-C3-N4-N5 157°; N4-N5-C6-C7 119°; N2-C3-C11-C12 -113° | 0.000 |
| 2 | H16-O1-N2-C3 -175°; N2-C3-N4-N5 56°; N4-N5-C6-C7 115°; N2-C3-C11-C12 -79° | 0.012 |
| 3 | H16-O1-N2-C3 180°; N2-C3-N4-N5 -51°; N4-N5-C6-C7 117°; N2-C3-C11-C12 -84° | 0.018 |
| 4 | H16-O1-N2-C3 179°; N2-C3-N4-N5 -54°; N4-N5-C6-C7 116°; N2-C3-C11-C12 -115° | 0.018 |

CS[C@H]1C=CCC1

| conformer | shape | ΔE (eV) |
| --- | --- | --- |
| 1 | C1-S2-C3-C4 -62° | 0.000 |
| 2 | C1-S2-C3-C4 170° | 0.021 |
| 3 | C1-S2-C3-C4 -53° | 0.037 |
| 4 | C1-S2-C3-C4 61° | 0.048 |
| 5 | C1-S2-C3-C4 74° | 0.060 |

CP(C)Cc1cccc(-c2ccco2)c1

| conformer | shape | ΔE (eV) |
| --- | --- | --- |
| 1 | C1-P2-C4-C5 52°; P2-C4-C5-C6 90°; C8-C9-C10-C11 -4° | 0.000 |
| 2 | C1-P2-C4-C5 51°; P2-C4-C5-C6 -89°; C8-C9-C10-C11 179° | 0.001 |
| 3 | C1-P2-C4-C5 -69°; P2-C4-C5-C6 -76°; C8-C9-C10-C11 -1° | 0.011 |
| 4 | C1-P2-C4-C5 -69°; P2-C4-C5-C6 105°; C8-C9-C10-C11 -176° | 0.014 |
| 5 | C1-P2-C4-C5 70°; P2-C4-C5-C6 73°; C8-C9-C10-C11 171° | 0.015 |

CC(=O)Oc1ccc2ccc(N(C)C)nc2c1

| conformer | shape | ΔE (eV) |
| --- | --- | --- |
| 1 | C1-C2-O4-C5 -179°; C2-O4-C5-C6 61°; C10-C11-N12-C13 -170° | 0.000 |
| 2 | C1-C2-O4-C5 179°; C2-O4-C5-C6 -65°; C10-C11-N12-C13 -17° | 0.001 |

C=C/C=C(\C=O)CC(=O)O

| conformer | shape | ΔE (eV) |
| --- | --- | --- |
| 1 | C1-C2-C3-C4 179°; C3-C4-C5-O6 177°; C3-C4-C7-C8 111°; C4-C7-C8-O9 -18°; C7-C8-O10-H18 179° | 0.000 |
| 2 | C1-C2-C3-C4 -179°; C3-C4-C5-O6 -172°; C3-C4-C7-C8 102°; C4-C7-C8-O9 -112°; C7-C8-O10-H18 -3°; hydrogen bond O10-H···O6 1.84 Å | 0.012 |
| 3 | C1-C2-C3-C4 -179°; C3-C4-C5-O6 180°; C3-C4-C7-C8 -117°; C4-C7-C8-O9 -157°; C7-C8-O10-H18 179° | 0.039 |
| 4 | C1-C2-C3-C4 -180°; C3-C4-C5-O6 6°; C3-C4-C7-C8 -116°; C4-C7-C8-O9 -12°; C7-C8-O10-H18 178° | 0.101 |
| 5 | C1-C2-C3-C4 -46°; C3-C4-C5-O6 175°; C3-C4-C7-C8 -109°; C4-C7-C8-O9 21°; C7-C8-O10-H18 -179° | 0.119 |